Conformers (calculated, isolated molecules, atoms numbered as in the SMILES, hydrogens last, machine-learned potential, ±0.4 kJ/mol)

C#CC/C=C/SCC=C:

{"conformer": "1", "shape": "C2-C3-C4-C5 5°; C4-C5-S6-C7 148°; C5-S6-C7-C8 65°; S6-C7-C8-C9 -114°", "delta_e_kj_per_mol": 0.00}
{"conformer": "2", "shape": "C2-C3-C4-C5 125°; C4-C5-S6-C7 144°; C5-S6-C7-C8 64°; S6-C7-C8-C9 -116°", "delta_e_kj_per_mol": 2.96}
{"conformer": "3", "shape": "C2-C3-C4-C5 -117°; C4-C5-S6-C7 149°; C5-S6-C7-C8 64°; S6-C7-C8-C9 -116°", "delta_e_kj_per_mol": 3.74}
{"conformer": "4", "shape": "C2-C3-C4-C5 -124°; C4-C5-S6-C7 -175°; C5-S6-C7-C8 64°; S6-C7-C8-C9 -117°", "delta_e_kj_per_mol": 5.58}
{"conformer": "5", "shape": "C2-C3-C4-C5 1°; C4-C5-S6-C7 -178°; C5-S6-C7-C8 -71°; S6-C7-C8-C9 -2°", "delta_e_kj_per_mol": 6.27}

C#CC/C=C\SCC=C:

{"conformer": "1", "shape": "C2-C3-C4-C5 -144°; C4-C5-S6-C7 155°; C5-S6-C7-C8 65°; S6-C7-C8-C9 -117°", "delta_e_kj_per_mol": 0.00}
{"conformer": "2", "shape": "C2-C3-C4-C5 142°; C4-C5-S6-C7 -157°; C5-S6-C7-C8 64°; S6-C7-C8-C9 -118°", "delta_e_kj_per_mol": 1.23}
{"conformer": "3", "shape": "C2-C3-C4-C5 -147°; C4-C5-S6-C7 161°; C5-S6-C7-C8 -64°; S6-C7-C8-C9 118°", "delta_e_kj_per_mol": 1.29}
{"conformer": "4", "shape": "C2-C3-C4-C5 -133°; C4-C5-S6-C7 -171°; C5-S6-C7-C8 -64°; S6-C7-C8-C9 117°", "delta_e_kj_per_mol": 2.37}

Cc1ccc(COC(=O)OCC(C)(C)C)cc1:

{"conformer": "1", "shape": "C4-C5-C6-O7 -82°; C5-C6-O7-C8 -84°; C6-O7-C8-O9 -4°; O7-C8-O10-C11 179°; C8-O10-C11-C12 178°", "delta_e_kj_per_mol": 0.00}
{"conformer": "2", "shape": "C4-C5-C6-O7 -83°; C5-C6-O7-C8 -84°; C6-O7-C8-O9 -3°; O7-C8-O10-C11 180°; C8-O10-C11-C12 -176°", "delta_e_kj_per_mol": 0.13}
{"conformer": "3", "shape": "C4-C5-C6-O7 -86°; C5-C6-O7-C8 -86°; C6-O7-C8-O9 -4°; O7-C8-O10-C11 176°; C8-O10-C11-C12 -105°", "delta_e_kj_per_mol": 1.51}
{"conformer": "4", "shape": "C4-C5-C6-O7 97°; C5-C6-O7-C8 -85°; C6-O7-C8-O9 -5°; O7-C8-O10-C11 175°; C8-O10-C11-C12 -107°", "delta_e_kj_per_mol": 1.56}
{"conformer": "5", "shape": "C4-C5-C6-O7 103°; C5-C6-O7-C8 177°; C6-O7-C8-O9 0°; O7-C8-O10-C11 179°; C8-O10-C11-C12 176°", "delta_e_kj_per_mol": 3.56}

CS(=O)(=O)CNC(=O)OC[N+](=O)[O-]:

{"conformer": "1", "shape": "C1-S2-C5-N6 -67°; S2-C5-N6-C7 98°; C5-N6-C7-O8 10°; N6-C7-O9-C10 172°; C7-O9-C10-N11 -77°", "delta_e_kj_per_mol": 0.00}
{"conformer": "2", "shape": "C1-S2-C5-N6 -69°; S2-C5-N6-C7 99°; C5-N6-C7-O8 4°; N6-C7-O9-C10 -171°; C7-O9-C10-N11 79°", "delta_e_kj_per_mol": 6.76}
{"conformer": "3", "shape": "C1-S2-C5-N6 69°; S2-C5-N6-C7 -108°; C5-N6-C7-O8 173°; N6-C7-O9-C10 176°; C7-O9-C10-N11 -80°", "delta_e_kj_per_mol": 11.14}

COC(=O)[C@H]1C[N@@]1CO:

{"conformer": "1", "shape": "C1-O2-C3-O4 -1°; O2-C3-C5-C6 164°; C6-N7-C8-O9 148°; N7-C8-O9-H18 52°", "delta_e_kj_per_mol": 0.00}
{"conformer": "2", "shape": "C1-O2-C3-O4 1°; O2-C3-C5-C6 154°; C6-N7-C8-O9 -96°; N7-C8-O9-H18 -50°", "delta_e_kj_per_mol": 2.69}
{"conformer": "3", "shape": "C1-O2-C3-O4 1°; O2-C3-C5-C6 127°; C6-N7-C8-O9 139°; N7-C8-O9-H18 -88°; hydrogen bond O9-H···O4 2.14 Å", "delta_e_kj_per_mol": 4.61}
{"conformer": "4", "shape": "C1-O2-C3-O4 -5°; O2-C3-C5-C6 -140°; C6-N7-C8-O9 33°; N7-C8-O9-H18 -82°", "delta_e_kj_per_mol": 13.94}

C=CO[C@H](S)/C=C/S:

{"conformer": "1", "shape": "C1-C2-O3-C4 2°; C2-O3-C4-S5 -75°; O3-C4-S5-H13 -79°; O3-C4-C6-C7 3°; C6-C7-S8-H16 0°", "delta_e_kj_per_mol": 0.00}
{"conformer": "2", "shape": "C1-C2-O3-C4 -170°; C2-O3-C4-S5 -68°; O3-C4-S5-H13 -71°; O3-C4-C6-C7 4°; C6-C7-S8-H16 -179°", "delta_e_kj_per_mol": 4.07}
{"conformer": "3", "shape": "C1-C2-O3-C4 2°; C2-O3-C4-S5 -75°; O3-C4-S5-H13 -81°; O3-C4-C6-C7 -124°; C6-C7-S8-H16 0°", "delta_e_kj_per_mol": 4.65}
{"conformer": "4", "shape": "C1-C2-O3-C4 -1°; C2-O3-C4-S5 -80°; O3-C4-S5-H13 55°; O3-C4-C6-C7 -131°; C6-C7-S8-H16 -163°", "delta_e_kj_per_mol": 4.73}
{"conformer": "5", "shape": "C1-C2-O3-C4 -3°; C2-O3-C4-S5 -163°; O3-C4-S5-H13 56°; O3-C4-C6-C7 -133°; C6-C7-S8-H16 1°", "delta_e_kj_per_mol": 7.87}